Computed positions (pm), relaxed molecules. Atoms in the order of the SMILES, hydrogens last

atom x y z
C1 -167.1 36.4 232.8
N2 -159.9 -103.9 189.6
O3 -225.8 -184.2 262.7
C4 -95.6 -143.2 81.9
C5 -10.7 -62.2 -4.3
C6 -10.1 -93.0 -141.2
C7 69.9 -23.1 -229.9
C8 152.7 79.0 -182.8
C9 235.8 151.9 -273.9
N10 303.1 210.9 -347.4
C11 155.6 108.8 -46.5
C12 75.3 38.3 41.7
H13 -142.1 103.6 151.4
H14 -269.2 51.1 265.9
H15 -99.5 50.5 316.7
H16 -111.2 -247.7 58.9
H17 -74.2 -172.0 -177.8
H18 68.7 -46.8 -335.2
H19 222.0 185.8 -10.1
H20 82.4 59.5 147.3

Bonds of each atom but hydrogen, with their lengths:
C1: N2 147.0, H13 108.5, H14 108.3, H15 108.7
N2: C1 147.0, O3 127.0, C4 131.4
O3: N2 127.0
C4: N2 131.4, C5 145.6, H16 108.1
C5: C4 145.6, C6 140.3, C12 140.0
C6: C5 140.3, C7 138.4, H17 108.1
C7: C6 138.4, C8 139.6, H18 107.9
C8: C7 139.6, C9 143.2, C11 139.5
C9: C8 143.2, N10 115.8
N10: C9 115.8
C11: C8 139.5, C12 138.6, H19 108.0
C12: C5 140.0, C11 138.6, H20 107.9

Double bond: N2=C4
Triple bond: C9#N10
Aromatic bonds: C5:C6, C5:C12, C6:C7, C7:C8, C8:C11, C11:C12

SMILES: C/[N+]([O-])=C\c1ccc(C#N)cc1

---

atom x y z
C1 241.5 77.2 232.7
C2 125.0 107.7 175.0
C3 60.9 25.4 74.3
C4 -54.9 40.7 4.5
C5 -59.4 -74.4 -78.0
C6 -164.9 -116.5 -175.6
C7 -213.5 -3.5 -255.0
N8 -252.4 87.2 -315.0
N9 44.4 -151.8 -59.9
O10 121.3 -89.1 37.3
H11 295.4 -12.6 206.2
H12 284.6 142.2 307.3
H13 71.7 197.9 201.7
H14 -125.0 122.0 9.3
H15 -124.3 -192.8 -241.7
H16 -249.8 -159.7 -122.8

Bonds of each atom but hydrogen, with their lengths:
C1: C2 133.5, H11 108.0, H12 107.9
C2: C1 133.5, C3 145.0, H13 108.1
C3: C2 145.0, C4 136.1, O10 134.6
C4: C3 136.1, C5 141.7, H14 107.5
C5: C4 141.7, C6 149.8, N9 130.7
C6: C5 149.8, C7 146.4, H15 108.8, H16 108.9
C7: C6 146.4, N8 115.5
N8: C7 115.5
N9: C5 130.7, O10 138.9
O10: C3 134.6, N9 138.9

Double bond: C1=C2
Triple bond: C7#N8
Aromatic bonds: C3:C4, C3:O10, C4:C5, C5:N9, N9:O10

SMILES: C=Cc1cc(CC#N)no1

---

atom x y z
F1 147.5 -153.9 -255.7
C2 205.9 -205.1 -144.0
F3 327.2 -254.2 -181.9
C4 223.4 -99.7 -40.1
C5 250.2 41.5 -80.8
C6 115.5 4.8 -23.1
C7 83.5 48.3 113.7
C8 -36.7 79.1 165.2
C9 -166.5 77.5 102.0
C10 -288.9 111.2 152.2
C11 -383.3 91.1 47.0
C12 -311.8 46.8 -59.2
O13 -179.8 37.7 -27.9
H14 145.4 -289.4 -110.8
H15 270.7 -136.1 50.0
H16 317.3 98.8 -18.5
H17 254.0 63.3 -186.3
H18 34.3 -0.1 -93.7
H19 168.6 56.4 180.6
H20 -40.6 110.0 268.8
H21 -308.2 146.2 252.0
H22 -489.6 107.3 49.9
H23 -338.2 18.4 -159.4

Bonds of each atom but hydrogen, with their lengths:
F1: C2 136.0
C2: F1 136.0, F3 136.2, C4 149.0, H14 108.9
F3: C2 136.2
C4: C2 149.0, C5 149.4, C6 151.2, H15 108.1
C5: C4 149.4, C6 151.1, H16 108.0, H17 107.8
C6: C4 151.2, C5 151.1, C7 147.1, H18 107.7
C7: C6 147.1, C8 134.3, H19 108.6
C8: C7 134.3, C9 144.4, H20 108.2
C9: C8 144.4, C10 136.5, O13 136.5
C10: C9 136.5, C11 142.8, H21 107.5
C11: C10 142.8, C12 135.5, H22 107.6
C12: C11 135.5, O13 136.0, H23 107.4
O13: C9 136.5, C12 136.0

Double bond: C7=C8
Aromatic bonds: C9:C10, C9:O13, C10:C11, C11:C12, C12:O13

SMILES: FC(F)[C@H]1C[C@@H]1/C=C\c1ccco1

---

atom x y z
C1 229.9 -28.0 -402.5
P2 196.7 80.0 -257.6
C3 108.8 216.3 -344.7
C4 51.6 -7.5 -191.9
C5 25.0 -26.3 -61.2
C6 111.6 14.9 48.0
C7 81.4 9.3 179.1
C8 -46.9 -29.1 239.7
C9 -46.9 -105.2 357.0
C10 -165.5 -144.3 417.9
C11 -284.9 -104.6 360.6
F12 -400.2 -141.6 418.8
C13 -289.6 -26.8 246.4
C14 -170.0 10.9 186.6
H15 139.5 -46.5 -461.0
H16 304.1 19.7 -466.4
H17 270.5 -123.2 -368.7
H18 69.7 286.8 -271.5
H19 179.5 269.1 -408.6
H20 26.5 179.0 -405.9
H21 -19.6 -46.4 -264.3
H22 -65.9 -78.8 -34.3
H23 210.5 49.1 20.3
H24 160.3 34.0 249.4
H25 47.5 -135.3 400.6
H26 -166.1 -204.1 507.8
H27 -385.1 4.3 206.6
H28 -172.2 74.4 99.3

Bonds of each atom but hydrogen, with their lengths:
C1: P2 183.7, H15 109.3, H16 108.9, H17 108.9
P2: C1 183.7, C3 184.1, C4 181.7
C3: P2 184.1, H18 108.9, H19 108.9, H20 109.1
C4: P2 181.7, C5 134.7, H21 108.7
C5: C4 134.7, C6 145.3, H22 108.4
C6: C5 145.3, C7 134.6, H23 108.3
C7: C6 134.6, C8 147.0, H24 108.5
C8: C7 147.0, C9 139.8, C14 139.9
C9: C8 139.8, C10 138.9, H25 108.3
C10: C9 138.9, C11 138.3, H26 108.0
C11: C10 138.3, F12 134.4, C13 138.3
F12: C11 134.4
C13: C11 138.3, C14 138.9, H27 108.0
C14: C8 139.9, C13 138.9, H28 108.0

Double bonds: C4=C5, C6=C7
Aromatic bonds: C8:C9, C8:C14, C9:C10, C10:C11, C11:C13, C13:C14

SMILES: CP(C)/C=C\C=C/c1ccc(F)cc1